**Computed enthalpies of isomers of C11H10F3NO (gas phase, 298.15 K, ±3 kJ/mol)**

| isomer | ΔH relative to the lowest isomer listed (kJ/mol) |
| --- | --- |
| FC(F)(F)O/C(=C\c1ccncc1)C1CC1 | 154.0 |
| FC(F)(F)c1ccc([C@@H]2N[C@H]2[C@H]2CO2)cc1 | 209.1 |
| CC(=O)CC(=N)c1ccc(C(F)(F)F)cc1 | 21.7 |
| C=C[C@@H](OC=N)c1ccc(C(F)(F)F)cc1 | 97.0 |
| FC(F)(F)OC1=CCC[C@@H]1c1ccncc1 | 64.7 |
| FC(F)(F)O/C=C/[C@@H]1C[C@H]1c1ccncc1 | 156.6 |
| NC(=O)[C@@H]1C[C@H]1c1ccc(C(F)(F)F)cc1 | 0.0 |
| NCC(=C=O)Cc1ccc(C(F)(F)F)cc1 | 89.2 |
| N#C[C@@](O)(Cc1ccccc1)CC(F)(F)F | 23.8 |
| C=C(/C=C/OC(F)(F)F)c1ccc(N)cc1 | 90.8 |
| C=CC/C(=N\O)c1ccc(C(F)(F)F)cc1 | 194.6 |
| N=C(C[C@@H]1CO1)c1ccc(C(F)(F)F)cc1 | 143.6 |